**Isomers (calculated, gas phase, 298.15 K, ±0.009 eV)**

**C5H8F2**

| isomer | enthalpy above the lowest of these (eV) |
| --- | --- |
| F[C@H]1CCC[C@H]1F | 0.097 |
| F[C@H]1CCC[C@@H]1F | 0.000 |

**C12H14O**

| isomer | enthalpy above the lowest of these (eV) |
| --- | --- |
| CO/C=C\C=C/c1ccc(C)cc1 | 0.149 |
| CO/C=C/C=C\c1ccc(C)cc1 | 0.078 |
| CO/C=C\C=C\c1ccc(C)cc1 | 0.051 |
| CO/C=C/C=C/c1ccc(C)cc1 | 0.000 |